Deprotonation enthalpies, computed (isolated molecules, 298.15 K, ±0.02 eV)

**CC(=O)C(C)CN(C)C**

ion formed: atom | deprotonation enthalpy (eV)
- CC(=O)[C-](C)CN(C)C: C | 15.844
- [CH2-]C(=O)C(C)CN(C)C: C | 15.851

**O=CCCC(=O)CF**

- O=CC[CH-]C(=O)CF: C | 15.175
- O=C[CH-]CC(=O)CF: C | 15.188
- O=CCCC(=O)[CH-]F: C | 15.504

**CCc1c[nH]c(F)n1**

- CCc1c[n-]c(F)n1: N | 14.772